Proton affinities (calculated, isolated molecules, 298.15 K, machine-learned potential, ±2 kJ/mol)

CN(C)c1ccc(C(=O)O)cc1

{"ion_formed": "C[NH+](C)c1ccc(C(=O)O)cc1", "atom": "N", "proton_affinity_kj_per_mol": 917.6}
{"ion_formed": "CN(C)c1ccc(C(O)=[OH+])cc1", "atom": "O", "proton_affinity_kj_per_mol": 894.9}

O=[N+]([O-])c1ccc(COS(=O)(=O)O)cc1

{"ion_formed": "O=[N+]([O-])c1ccc(COS(=O)(O)=[OH+])cc1", "atom": "O", "proton_affinity_kj_per_mol": 749.6}
{"ion_formed": "O=[N+]([O-])c1ccc(C[OH+]S(=O)(=O)O)cc1", "atom": "O", "proton_affinity_kj_per_mol": 695.0}
{"ion_formed": "O=[N+]([O-])c1ccc(COS(=O)(=O)[OH2+])cc1", "atom": "O", "proton_affinity_kj_per_mol": 690.9}

CC(=O)OCC(=O)Cc1ccc(F)cc1

{"ion_formed": "CC(=[OH+])OCC(=O)Cc1ccc(F)cc1", "atom": "O", "proton_affinity_kj_per_mol": 855.2}
{"ion_formed": "CC(=O)OCC(=[OH+])Cc1ccc(F)cc1", "atom": "O", "proton_affinity_kj_per_mol": 854.6}

N#CC(COc1ccccc1)C(=O)O

{"ion_formed": "N#CC(C[OH+]c1ccccc1)C(=O)O", "atom": "O", "proton_affinity_kj_per_mol": 810.7}
{"ion_formed": "N#CC(COc1ccccc1)C(O)=[OH+]", "atom": "O", "proton_affinity_kj_per_mol": 805.1}
{"ion_formed": "[NH+]#CC(COc1ccccc1)C(=O)O", "atom": "N", "proton_affinity_kj_per_mol": 798.1}

CC#CCC(=NC)C(=O)O

{"ion_formed": "CC#CCC(=[NH+]C)C(=O)O", "atom": "N", "proton_affinity_kj_per_mol": 912.5}
{"ion_formed": "CC#CCC(=NC)C(O)=[OH+]", "atom": "O", "proton_affinity_kj_per_mol": 854.0}

CC=CC(=O)CC

{"ion_formed": "CC=CC(=[OH+])CC", "atom": "O", "proton_affinity_kj_per_mol": 862.0}

CN(C)c1cccc(NC[N+](=O)[O-])c1

{"ion_formed": "C[NH+](C)c1cccc(NC[N+](=O)[O-])c1", "atom": "N", "proton_affinity_kj_per_mol": 942.9}
{"ion_formed": "CN(C)c1cccc([NH2+]C[N+](=O)[O-])c1", "atom": "N", "proton_affinity_kj_per_mol": 871.1}

FC1Cc2nnoc2C1

{"ion_formed": "FC1Cc2[nH+]noc2C1", "atom": "N", "proton_affinity_kj_per_mol": 818.5}
{"ion_formed": "FC1Cc2n[nH+]oc2C1", "atom": "N", "proton_affinity_kj_per_mol": 798.8}

CCC1CC(C)OC1=O

{"ion_formed": "CCC1CC(C)OC1=[OH+]", "atom": "O", "proton_affinity_kj_per_mol": 861.3}
{"ion_formed": "CCC1CC(C)[OH+]C1=O", "atom": "O", "proton_affinity_kj_per_mol": 781.2}

CCc1cccc(C=CP(C)C)c1

{"ion_formed": "CCc1cccc(C=C[PH+](C)C)c1", "atom": "P", "proton_affinity_kj_per_mol": 975.8}

C1CC2CCSCNC2CCO1

{"ion_formed": "C1CC2CCSC[NH2+]C2CCO1", "atom": "N", "proton_affinity_kj_per_mol": 977.3}

C=Cc1ccc2c(C(=O)O)c[nH]c2c1

{"ion_formed": "C=Cc1ccc2c(C(O)=[OH+])c[nH]c2c1", "atom": "O", "proton_affinity_kj_per_mol": 874.0}